Conformers (calculated, isolated molecules, atoms numbered as in the SMILES, hydrogens last, ±0.1 kcal/mol)

O=C(CS)OCO:

| conformer | shape | relative energy (kcal/mol) |
| --- | --- | --- |
| 1 | O1-C2-C3-S4 -101°; C2-C3-S4-H10 -65°; O1-C2-O5-C6 1°; C2-O5-C6-O7 67°; O5-C6-O7-H13 -74°; hydrogen bond O7-H···O1 2.23 Å | 0.00 |
| 2 | O1-C2-C3-S4 -40°; C2-C3-S4-H10 45°; O1-C2-O5-C6 0°; C2-O5-C6-O7 -67°; O5-C6-O7-H13 75°; hydrogen bond O7-H···O1 2.22 Å | 0.01 |
| 3 | O1-C2-C3-S4 -27°; C2-C3-S4-H10 45°; O1-C2-O5-C6 -3°; C2-O5-C6-O7 69°; O5-C6-O7-H13 -74°; hydrogen bond O7-H···O1 2.24 Å | 0.12 |
| 4 | O1-C2-C3-S4 5°; C2-C3-S4-H10 177°; O1-C2-O5-C6 -2°; C2-O5-C6-O7 68°; O5-C6-O7-H13 -75°; hydrogen bond O7-H···O1 2.24 Å | 1.14 |
| 5 | O1-C2-C3-S4 -125°; C2-C3-S4-H10 148°; O1-C2-O5-C6 3°; C2-O5-C6-O7 -68°; O5-C6-O7-H13 74°; hydrogen bond O7-H···O1 2.22 Å | 1.80 |

CC(C)(C)N[C@H](C(N)=O)C(=O)O:

| conformer | shape | relative energy (kcal/mol) |
| --- | --- | --- |
| 1 | C1-C2-N5-C6 178°; C2-N5-C6-C7 -121°; N5-C6-C7-N8 -173°; C6-C7-N8-H24 174°; N5-C6-C10-O11 -177°; hydrogen bond N5-H···O9 2.07 Å; hydrogen bond N8-H···O11 2.06 Å; hydrogen bond O12-H···N5 1.83 Å | 0.00 |
| 2 | C1-C2-N5-C6 -57°; C2-N5-C6-C7 -120°; N5-C6-C7-N8 3°; C6-C7-N8-H24 -179°; N5-C6-C10-O11 -12°; hydrogen bond N5-H···O11 2.15 Å; hydrogen bond O12-H···O9 1.74 Å | 0.80 |
| 3 | C1-C2-N5-C6 -171°; C2-N5-C6-C7 -152°; N5-C6-C7-N8 21°; C6-C7-N8-H24 -10°; N5-C6-C10-O11 34° | 5.57 |
| 4 | C1-C2-N5-C6 59°; C2-N5-C6-C7 -98°; N5-C6-C7-N8 -34°; C6-C7-N8-H24 173°; N5-C6-C10-O11 -8°; hydrogen bond N5-H···O11 2.13 Å | 6.01 |

O=C(OC1CCCCC1)C1Cc2ccccc2C1:

| conformer | shape | relative energy (kcal/mol) |
| --- | --- | --- |
| 1 | O1-C2-O3-C4 -2°; C2-O3-C4-C5 -83°; O1-C2-C10-C11 -33°; O3 on C4 equatorial | 0.00 |
| 2 | O1-C2-O3-C4 2°; C2-O3-C4-C5 -159°; O1-C2-C10-C11 7°; O3 on C4 equatorial | 0.01 |
| 3 | O1-C2-O3-C4 0°; C2-O3-C4-C5 -156°; O1-C2-C10-C11 -35°; O3 on C4 equatorial | 0.09 |
| 4 | O1-C2-O3-C4 1°; C2-O3-C4-C5 -154°; O1-C2-C10-C11 133°; O3 on C4 equatorial | 0.52 |
| 5 | O1-C2-O3-C4 2°; C2-O3-C4-C5 -157°; O1-C2-C10-C11 -111°; O3 on C4 equatorial | 0.63 |

CC(=O)Nc1cc(C(N)=O)ccn1:

| conformer | shape | relative energy (kcal/mol) |
| --- | --- | --- |
| 1 | C1-C2-N4-C5 177°; C2-N4-C5-C6 6°; C6-C7-C8-N9 -15°; C7-C8-N9-H19 -176° | 0.00 |
| 2 | C1-C2-N4-C5 -177°; C2-N4-C5-C6 -5°; C6-C7-C8-N9 155°; C7-C8-N9-H19 -21° | 2.02 |
| 3 | C1-C2-N4-C5 0°; C2-N4-C5-C6 -179°; C6-C7-C8-N9 161°; C7-C8-N9-H19 -19° | 4.72 |
| 4 | C1-C2-N4-C5 -1°; C2-N4-C5-C6 -179°; C6-C7-C8-N9 23°; C7-C8-N9-H19 173° | 5.21 |
| 5 | C1-C2-N4-C5 1°; C2-N4-C5-C6 -4°; C6-C7-C8-N9 -161°; C7-C8-N9-H19 173° | 5.28 |

NCN1CCO[C@H](c2ccccc2)C1:

| conformer | shape | relative energy (kcal/mol) |
| --- | --- | --- |
| 1 | H15-N1-C2-N3 71°; N1-C2-N3-C4 -69°; O6-C7-C8-C9 -33°; C2 on N3 equatorial; C8 on C7 equatorial | 0.00 |
| 2 | H15-N1-C2-N3 -60°; N1-C2-N3-C4 63°; O6-C7-C8-C9 -34°; C2 on N3 equatorial; C8 on C7 equatorial | 0.25 |
| 3 | H15-N1-C2-N3 71°; N1-C2-N3-C4 -170°; O6-C7-C8-C9 -31°; C2 on N3 equatorial; C8 on C7 equatorial | 0.46 |
| 4 | H15-N1-C2-N3 90°; N1-C2-N3-C4 62°; O6-C7-C8-C9 50°; C2 on N3 equatorial; C8 on C7 equatorial | 3.01 |
| 5 | H15-N1-C2-N3 -45°; N1-C2-N3-C4 161°; O6-C7-C8-C9 -35°; C2 on N3 axial; C8 on C7 equatorial | 3.48 |